Conformers, calculated (gas phase, atoms numbered as in the SMILES, hydrogens last, ±0.1 kcal/mol):

COC/C=C/[C@H]1C[C@@H]1Cc1ccccc1

{"conformer": "1", "shape": "C1-O2-C3-C4 68°; O2-C3-C4-C5 -119°; C4-C5-C6-C7 148°; C7-C8-C9-C10 -156°; C8-C9-C10-C11 -95°", "energy_above_the_lowest_kcal_per_mol": 0.00}
{"conformer": "2", "shape": "C1-O2-C3-C4 -176°; O2-C3-C4-C5 -124°; C4-C5-C6-C7 145°; C7-C8-C9-C10 83°; C8-C9-C10-C11 -92°", "energy_above_the_lowest_kcal_per_mol": 0.74}
{"conformer": "3", "shape": "C1-O2-C3-C4 -177°; O2-C3-C4-C5 -125°; C4-C5-C6-C7 144°; C7-C8-C9-C10 -159°; C8-C9-C10-C11 71°", "energy_above_the_lowest_kcal_per_mol": 0.78}
{"conformer": "4", "shape": "C1-O2-C3-C4 80°; O2-C3-C4-C5 13°; C4-C5-C6-C7 147°; C7-C8-C9-C10 89°; C8-C9-C10-C11 -90°", "energy_above_the_lowest_kcal_per_mol": 1.37}
{"conformer": "5", "shape": "C1-O2-C3-C4 69°; O2-C3-C4-C5 -121°; C4-C5-C6-C7 -97°; C7-C8-C9-C10 -160°; C8-C9-C10-C11 75°", "energy_above_the_lowest_kcal_per_mol": 1.45}

COC/C=C/[C@H]1C[C@H]1OC(F)(F)F

{"conformer": "1", "shape": "C1-O2-C3-C4 69°; O2-C3-C4-C5 -120°; C4-C5-C6-C7 145°; C7-C8-O9-C10 165°; C8-O9-C10-F11 61°", "energy_above_the_lowest_kcal_per_mol": 0.00}
{"conformer": "2", "shape": "C1-O2-C3-C4 -68°; O2-C3-C4-C5 121°; C4-C5-C6-C7 19°; C7-C8-O9-C10 164°; C8-O9-C10-F11 63°", "energy_above_the_lowest_kcal_per_mol": 0.76}
{"conformer": "3", "shape": "C1-O2-C3-C4 -179°; O2-C3-C4-C5 -125°; C4-C5-C6-C7 143°; C7-C8-O9-C10 -84°; C8-O9-C10-F11 65°", "energy_above_the_lowest_kcal_per_mol": 0.76}
{"conformer": "4", "shape": "C1-O2-C3-C4 178°; O2-C3-C4-C5 126°; C4-C5-C6-C7 25°; C7-C8-O9-C10 164°; C8-O9-C10-F11 -179°", "energy_above_the_lowest_kcal_per_mol": 1.82}

COC/C=C\[C@H]1C[C@H]1OC(F)(F)F

{"conformer": "1", "shape": "C1-O2-C3-C4 -71°; O2-C3-C4-C5 118°; C4-C5-C6-C7 144°; C7-C8-O9-C10 166°; C8-O9-C10-F11 -59°", "energy_above_the_lowest_kcal_per_mol": 0.00}
{"conformer": "2", "shape": "C1-O2-C3-C4 71°; O2-C3-C4-C5 -121°; C4-C5-C6-C7 147°; C7-C8-O9-C10 166°; C8-O9-C10-F11 63°", "energy_above_the_lowest_kcal_per_mol": 0.35}
{"conformer": "3", "shape": "C1-O2-C3-C4 -177°; O2-C3-C4-C5 -136°; C4-C5-C6-C7 149°; C7-C8-O9-C10 166°; C8-O9-C10-F11 -58°", "energy_above_the_lowest_kcal_per_mol": 0.62}
{"conformer": "4", "shape": "C1-O2-C3-C4 69°; O2-C3-C4-C5 -129°; C4-C5-C6-C7 83°; C7-C8-O9-C10 -85°; C8-O9-C10-F11 65°", "energy_above_the_lowest_kcal_per_mol": 1.51}

COC/C=C\[C@H]1C[C@@H]1OC(F)(F)F

{"conformer": "1", "shape": "C1-O2-C3-C4 -73°; O2-C3-C4-C5 119°; C4-C5-C6-C7 147°; C7-C8-O9-C10 -152°; C8-O9-C10-F11 66°", "energy_above_the_lowest_kcal_per_mol": 0.00}
{"conformer": "2", "shape": "C1-O2-C3-C4 -178°; O2-C3-C4-C5 -143°; C4-C5-C6-C7 158°; C7-C8-O9-C10 -152°; C8-O9-C10-F11 -174°", "energy_above_the_lowest_kcal_per_mol": 0.55}
{"conformer": "3", "shape": "C1-O2-C3-C4 -180°; O2-C3-C4-C5 98°; C4-C5-C6-C7 -116°; C7-C8-O9-C10 91°; C8-O9-C10-F11 -62°", "energy_above_the_lowest_kcal_per_mol": 0.82}
{"conformer": "4", "shape": "C1-O2-C3-C4 72°; O2-C3-C4-C5 -135°; C4-C5-C6-C7 67°; C7-C8-O9-C10 -152°; C8-O9-C10-F11 -56°", "energy_above_the_lowest_kcal_per_mol": 1.84}
{"conformer": "5", "shape": "C1-O2-C3-C4 72°; O2-C3-C4-C5 -120°; C4-C5-C6-C7 -135°; C7-C8-O9-C10 -153°; C8-O9-C10-F11 -172°", "energy_above_the_lowest_kcal_per_mol": 2.07}

COC/C=C/[C@H]1C[C@@H]1P(C)C

{"conformer": "1", "shape": "C1-O2-C3-C4 70°; O2-C3-C4-C5 -121°; C4-C5-C6-C7 148°; C7-C8-P9-C10 96°", "energy_above_the_lowest_kcal_per_mol": 0.00}
{"conformer": "2", "shape": "C1-O2-C3-C4 69°; O2-C3-C4-C5 -119°; C4-C5-C6-C7 149°; C7-C8-P9-C10 99°", "energy_above_the_lowest_kcal_per_mol": 0.00}
{"conformer": "3", "shape": "C1-O2-C3-C4 -69°; O2-C3-C4-C5 123°; C4-C5-C6-C7 -90°; C7-C8-P9-C10 94°", "energy_above_the_lowest_kcal_per_mol": 1.29}
{"conformer": "4", "shape": "C1-O2-C3-C4 -70°; O2-C3-C4-C5 120°; C4-C5-C6-C7 -30°; C7-C8-P9-C10 96°", "energy_above_the_lowest_kcal_per_mol": 1.65}
{"conformer": "5", "shape": "C1-O2-C3-C4 81°; O2-C3-C4-C5 11°; C4-C5-C6-C7 -29°; C7-C8-P9-C10 95°", "energy_above_the_lowest_kcal_per_mol": 2.84}

COC/C=C\[C@H]1C[C@H]1P(C)C

{"conformer": "1", "shape": "C1-O2-C3-C4 -67°; O2-C3-C4-C5 127°; C4-C5-C6-C7 153°; C7-C8-P9-C10 158°", "energy_above_the_lowest_kcal_per_mol": 0.00}
{"conformer": "2", "shape": "C1-O2-C3-C4 70°; O2-C3-C4-C5 -124°; C4-C5-C6-C7 154°; C7-C8-P9-C10 -102°", "energy_above_the_lowest_kcal_per_mol": 0.12}
{"conformer": "3", "shape": "C1-O2-C3-C4 -177°; O2-C3-C4-C5 -137°; C4-C5-C6-C7 157°; C7-C8-P9-C10 -103°", "energy_above_the_lowest_kcal_per_mol": 0.57}
{"conformer": "4", "shape": "C1-O2-C3-C4 180°; O2-C3-C4-C5 5°; C4-C5-C6-C7 153°; C7-C8-P9-C10 -102°", "energy_above_the_lowest_kcal_per_mol": 1.45}
{"conformer": "5", "shape": "C1-O2-C3-C4 71°; O2-C3-C4-C5 -131°; C4-C5-C6-C7 70°; C7-C8-P9-C10 165°", "energy_above_the_lowest_kcal_per_mol": 1.94}